# Reaction thermochemistry (calculated, isolated molecules, 298.15 K, ±0.8 kcal/mol)

| reaction | type | ΔH (kcal/mol) | Gibbs energy of reaction (kcal/mol) |
| --- | --- | --- | --- |
| CCC1C(=O)NC1CO + chlorine, ClCl -> O=C1NC(CO)C1CCCl + hydrogen chloride, Cl | chlorination of a saturated carbon | -29.2 | -28.4 |
| CP(CCCO)NS(=O)(=O)C1(N)CCN1C#N + water, O -> CP(CCCO)NS(=O)(=O)C1(N)CCN1C(N)=O | addition of water to the C≡N bond | -30.9 | -18.7 |
| CC(=O)NC(=O)NCCO + methane, C -> ethane, CC + O=CNC(=O)NCCO | exchange of groups with methane | 9.8 | 9.6 |
| COC(=O)c1cc(S(C)(=O)=O)oc1C(F)(F)F + water, O -> methanol, CO + CS(=O)(=O)c1cc(C(=O)O)c(C(F)(F)F)o1 | hydrolysis of the C(=O)-O bond | 5.8 | 4.7 |
| OC1CCC(O)C(O)C1 + chlorine, ClCl -> OC1CCC(O)(Cl)CC1O + hydrogen chloride, Cl | chlorination of a saturated carbon | -34.4 | -34.1 |
| CC(=O)Nc1cc(OC(C)=O)cc([N+](=O)[O-])c1 + chlorine, ClCl -> CC(=O)Oc1cc(NC(=O)CCl)cc([N+](=O)[O-])c1 + hydrogen chloride, Cl | chlorination of a saturated carbon | -26.5 | -25.2 |
| COC(=O)c1cc2cccc(OC)c2[nH]1 + nitric acid, O[N+](=O)[O-] -> COC(=O)c1[nH]c2c(OC)cccc2c1[N+](=O)[O-] + water, O | nitration of the aromatic ring with nitric acid | -23.7 | -22.2 |
| CC(C)c1ccc(Br)cc1 + chlorine, ClCl -> CC(C)(Cl)c1ccc(Br)cc1 + hydrogen chloride, Cl | chlorination of a saturated carbon | -30.9 | -29.7 |